**Calculated effects of one substituent (gas phase, 298.15 K, from a machine-learned potential, ±0.6 kcal/mol)**

Bond dissociation enthalpy:

substituent: molecule, product, bond dissociation enthalpy (kcal/mol)
bromo: C=CCC#CCBr, C=CCC#C[CH]Br + [H], 88.2
fluoro: C=CCC#CCF, C=CCC#C[CH]F + [H], 88.8
trifluoromethyl: C=CCC#CCC(F)(F)F, C=CCC#C[CH]C(F)(F)F + [H], 91.2
formyl: C=CCC#CCC=O, C=CCC#C[CH]C=O + [H], 82.1
ethynyl: C#CCC#CCC=C, C#C[CH]C#CCC=C + [H], 80.4

Deprotonation enthalpy:

substituent: molecule, product, deprotonation enthalpy (kcal/mol)
vinyl: C=CC(C#N)COc1ccccc1, C=C[C-](C#N)COc1ccccc1, 346.0
isopropyl: CC(C)C(C#N)COc1ccccc1, CC(C)[C-](C#N)COc1ccccc1, 361.5
cyanomethyl: N#CCC(C#N)COc1ccccc1, N#CC[C-](C#N)COc1ccccc1, 349.0
4-aminophenyl: N#CC(COc1ccccc1)c1ccc(N)cc1, N#C[C-](COc1ccccc1)c1ccc(N)cc1, 347.9
carboxymethyl: N#CC(COc1ccccc1)CC(=O)O, N#C[C-](COc1ccccc1)CC(=O)O, 356.1

Hydrogenation of the C=O bond with [H][H]:

substituent: molecule, product, reaction enthalpy (kcal/mol)
bromo: O=C(CBr)Cc1ccccc1, OC(CBr)Cc1ccccc1, -18.3
hydroxymethyl: O=C(CCO)Cc1ccccc1, OCCC(O)Cc1ccccc1, -14.0
acetamido: CC(=O)NCC(=O)Cc1ccccc1, CC(=O)NCC(O)Cc1ccccc1, -17.2
benzyl: O=C(CCc1ccccc1)Cc1ccccc1, OC(CCc1ccccc1)Cc1ccccc1, -14.0
cyclopropyl: O=C(Cc1ccccc1)CC1CC1, OC(Cc1ccccc1)CC1CC1, -15.4